**Bonds broken and formed, computed (isolated molecules, 298.15 K, bond dissociation enthalpies in kcal/mol, ±0.5 kcal/mol)**

CCCN(C)C(=O)CCO + ClCl (chlorine) -> CC(Cl)CN(C)C(=O)CCO + Cl (hydrogen chloride); broken C-H in CCCN(C)C(=O)CCO 98.6, Cl-Cl in ClCl (chlorine) 57.8; formed C-Cl in CC(Cl)CN(C)C(=O)CCO 85.1, H-Cl in Cl (hydrogen chloride) 103.0; ΔH 156.4 - 188.1 = -31.7 kcal/mol

CCCN(C)C(=O)CN + OO (hydrogen peroxide) -> O (water) + CN(CCCO)C(=O)CN; broken H-C in CCCN(C)C(=O)CN 101.5, O-O in OO (hydrogen peroxide) 50.1; formed H-O in O (water) 118.6, C-O in CN(CCCO)C(=O)CN 97.9; ΔH 151.6 - 216.5 = -64.9 kcal/mol

CCCN(C)C(=O)CS + ClCl (chlorine) -> CCCN(CCl)C(=O)CS + Cl (hydrogen chloride); broken C-H in CCCN(C)C(=O)CS 92.2, Cl-Cl in ClCl (chlorine) 57.8; formed C-Cl in CCCN(CCl)C(=O)CS 78.2, H-Cl in Cl (hydrogen chloride) 103.0; ΔH 150.0 - 181.2 = -31.2 kcal/mol

CCN(C)C(=O)CC#N + [H][H] (hydrogen) -> CCNC + N#CCC=O; broken N-C in CCN(C)C(=O)CC#N 93.4, H-H in [H][H] (hydrogen) 104.1; formed N-H in CCNC 93.9, C-H in N#CCC=O 90.8; ΔH 197.5 - 184.7 = 12.8 kcal/mol

CCN(C)C(=O)CC(F)(F)F + OO (hydrogen peroxide) -> OC(F)(F)F + CCN(C)C(=O)CO; broken C-C in CCN(C)C(=O)CC(F)(F)F 94.8, O-O in OO (hydrogen peroxide) 50.1; formed C-O in OC(F)(F)F 114.6, C-O in CCN(C)C(=O)CO 93.7; ΔH 144.9 - 208.3 = -63.4 kcal/mol

CCN(C)C(=O)CC(N)=O + ClCl (chlorine) -> CN(CCl)C(=O)CC(N)=O + CCl (chloromethane); broken C-C in CCN(C)C(=O)CC(N)=O 82.8, Cl-Cl in ClCl (chlorine) 57.8; formed C-Cl in CN(CCl)C(=O)CC(N)=O 78.1, C-Cl in CCl (chloromethane) 83.6; ΔH 140.6 - 161.7 = -21.1 kcal/mol